Calculated forces (±0.009 eV/Å), one bond to hydrogen stretched or pressed. Atoms in the order of the SMILES, hydrogens last

molecule	bond	relaxed length (Å)	length (Å)	force on H, away from its neighbour (eV/Å)	energy above the relaxed shape (eV)
C[S@](=O)[C@H](O)/C=C\C(=O)CN	O5–H16	0.974	1.267	-4.728	0.987
C=C[C@H](CC(C)=O)C[C@H](C=C)S(C)(=O)=O	C13–H33	1.085	0.955	6.547	0.376